Molecules relaxed and distorted: computed positions (Å); atoms in the order of the SMILES, hydrogens last

O=C(CCF)OO[N+](=O)[O-]

44.5 kcal/mol higher:
atom x y z
O1 -1.044 -0.893 0.092
C2 -0.164 -0.086 0.197
C3 0.245 1.110 -0.695
C4 -0.917 1.618 -1.430
F5 -1.544 2.443 -0.278
O6 0.841 -0.086 1.201
O7 0.485 -1.204 2.168
N8 0.802 -2.523 1.639
O9 1.313 -2.574 0.448
O10 0.670 -3.452 2.436
H11 0.915 1.722 -0.172
H12 0.885 0.410 -1.551
H13 -0.599 2.426 -2.159
H14 -1.607 0.907 -1.586

Relaxed:
atom x y z
O1 -1.131 -0.761 0.176
C2 -0.156 -0.085 0.215
C3 0.270 0.980 -0.757
C4 -0.927 1.705 -1.319
F5 -1.503 2.465 -0.315
O6 0.829 -0.203 1.188
O7 0.484 -1.195 2.120
N8 0.826 -2.528 1.547
O9 1.292 -2.540 0.455
O10 0.557 -3.377 2.333
H11 0.957 1.676 -0.281
H12 0.808 0.476 -1.561
H13 -0.626 2.380 -2.119
H14 -1.677 1.005 -1.681

C1=C(c2ccco2)CCC1

Relaxed:
atom x y z
C1 1.388 -0.779 -0.254
C2 0.185 -0.209 -0.091
C3 -0.123 0.967 0.684
C4 -1.299 1.608 0.940
C5 -0.981 2.723 1.776
C6 0.361 2.676 1.964
O7 0.902 1.614 1.310
C8 -0.897 -0.997 -0.788
C9 -0.097 -1.929 -1.716
C10 1.302 -2.030 -1.081
H11 2.301 -0.414 0.193
H12 -2.267 1.316 0.574
H13 -1.654 3.457 2.180
H14 1.050 3.293 2.510
H15 -1.481 -1.557 -0.054
H16 -1.593 -0.361 -1.335
H17 -0.008 -1.463 -2.697
H18 -0.574 -2.898 -1.850
H19 2.093 -2.103 -1.827
H20 1.390 -2.913 -0.440

5.9 kcal/mol higher:
atom x y z
C1 1.388 -0.779 -0.254
C2 0.185 -0.209 -0.091
C3 -0.123 0.967 0.684
C4 -1.299 1.608 0.940
C5 -0.981 2.723 1.776
C6 0.361 2.676 1.964
O7 0.902 1.614 1.310
C8 -0.897 -0.997 -0.788
C9 -0.135 -2.007 -1.727
C10 1.302 -2.030 -1.081
H11 2.301 -0.414 0.193
H12 -2.267 1.316 0.574
H13 -1.654 3.457 2.180
H14 1.050 3.293 2.510
H15 -1.481 -1.557 -0.054
H16 -1.593 -0.361 -1.335
H17 -0.008 -1.463 -2.697
H18 -0.574 -2.898 -1.850
H19 2.093 -2.103 -1.827
H20 1.390 -2.913 -0.440

CP(C)CCN

77.1 kcal/mol higher:
atom x y z
C1 -1.000 -2.090 -0.564
P2 -0.913 -0.220 0.161
C3 -1.252 0.607 -1.407
C4 0.806 -0.384 0.212
C5 1.403 1.076 0.790
N6 0.907 1.152 2.227
H7 -0.686 -2.853 0.315
H8 -2.145 -2.222 -0.898
H9 -0.396 -2.304 -1.512
H10 -0.532 0.293 -2.288
H11 -2.361 0.613 -1.754
H12 -0.998 1.729 -1.208
H13 1.439 -0.313 -0.804
H14 1.152 -1.019 0.884
H15 2.479 0.974 0.746
H16 0.916 1.900 0.336
H17 0.060 1.168 2.297
H18 1.139 2.068 2.543

Relaxed:
atom x y z
C1 -1.065 -2.066 -0.605
P2 -0.950 -0.384 0.121
C3 -1.228 0.607 -1.401
C4 0.889 -0.258 0.228
C5 1.359 1.065 0.816
N6 0.969 1.156 2.220
H7 -0.781 -2.806 0.142
H8 -2.092 -2.266 -0.906
H9 -0.414 -2.171 -1.476
H10 -0.579 0.282 -2.217
H11 -2.267 0.508 -1.714
H12 -1.041 1.661 -1.199
H13 1.317 -0.406 -0.767
H14 1.237 -1.069 0.872
H15 2.449 1.109 0.769
H16 0.982 1.892 0.201
H17 -0.038 1.103 2.304
H18 1.255 2.044 2.612

O=C(O)[C@H](CCl)CC1CC1

10.7 kcal/mol higher:
atom x y z
O1 0.993 1.332 -1.967
C2 0.517 0.205 -1.738
O3 1.260 -0.901 -1.993
C4 -0.768 -0.103 -1.170
C5 -1.632 1.196 -1.069
Cl6 -3.250 0.897 -0.484
C7 -0.664 -0.876 0.147
C8 0.003 -0.001 1.262
C9 1.475 0.105 1.353
C10 0.734 -0.708 2.392
H11 2.113 -0.643 -2.394
H12 -1.259 -0.742 -1.860
H13 -1.092 1.895 -0.399
H14 -1.669 1.649 -2.038
H15 -1.630 -1.144 0.488
H16 -0.086 -1.733 0.073
H17 -0.570 0.912 1.598
H18 1.931 1.041 1.640
H19 2.059 -0.421 0.592
H20 0.807 -1.795 2.276
H21 0.652 -0.273 3.381

Relaxed:
atom x y z
O1 0.989 1.319 -1.972
C2 0.564 0.215 -1.749
O3 1.270 -0.901 -2.021
C4 -0.790 -0.103 -1.160
C5 -1.578 1.194 -1.074
Cl6 -3.230 0.903 -0.465
C7 -0.648 -0.836 0.183
C8 -0.018 -0.002 1.266
C9 1.480 0.126 1.335
C10 0.740 -0.683 2.367
H11 2.109 -0.604 -2.396
H12 -1.288 -0.777 -1.860
H13 -1.103 1.902 -0.402
H14 -1.676 1.657 -2.050
H15 -1.641 -1.160 0.496
H16 -0.049 -1.734 0.022
H17 -0.581 0.872 1.566
H18 1.899 1.073 1.633
H19 2.060 -0.421 0.605
H20 0.830 -1.759 2.312
H21 0.660 -0.283 3.365

CO[C@H](O)C(=O)CN

153.8 kcal/mol higher:
atom x y z
C1 0.410 -1.000 -2.464
O2 0.112 -0.965 -1.075
C3 0.669 0.220 -0.572
O4 2.309 0.241 -0.340
C5 0.317 0.193 1.053
O6 1.148 0.128 1.831
C7 -1.282 0.516 1.035
N8 -1.701 0.480 2.376
H9 0.029 -0.136 -3.186
H10 1.430 -1.139 -2.522
H11 -0.125 -1.931 -2.817
H12 0.416 1.088 -1.034
H13 2.300 -0.034 0.320
H14 -1.837 -0.233 0.482
H15 -1.459 1.337 0.638
H16 -1.575 -0.248 2.983
H17 -1.124 1.295 2.974

Relaxed:
atom x y z
C1 0.397 -1.032 -2.441
O2 0.095 -0.868 -1.063
C3 0.757 0.233 -0.504
O4 2.136 0.117 -0.512
C5 0.233 0.299 0.935
O6 1.004 0.128 1.850
C7 -1.243 0.551 1.130
N8 -1.701 0.596 2.499
H9 0.129 -0.131 -2.999
H10 1.455 -1.242 -2.583
H11 -0.197 -1.869 -2.794
H12 0.495 1.139 -1.063
H13 2.386 -0.172 0.377
H14 -1.779 -0.220 0.575
H15 -1.482 1.493 0.627
H16 -1.533 -0.296 2.944
H17 -1.154 1.268 3.022

C/C(=N\O)c1ccncc1

38.2 kcal/mol higher:
atom x y z
C1 -0.342 -0.711 2.083
C2 -0.156 0.408 1.121
N3 -0.243 1.631 1.344
O4 -0.464 1.792 2.710
C5 0.070 0.047 -0.350
C6 -0.166 -1.303 -0.867
C7 0.005 -1.456 -2.092
N8 0.442 -0.653 -3.121
C9 0.768 0.577 -2.536
C10 0.598 0.962 -1.266
H11 -1.313 -0.870 2.301
H12 0.170 -0.372 3.036
H13 0.222 -1.587 1.865
H14 -0.664 2.694 2.711
H15 -0.606 -2.050 -0.233
H16 -0.189 -2.476 -2.578
H17 1.062 1.297 -3.280
H18 0.764 1.950 -0.890

Relaxed:
atom x y z
C1 -0.279 -0.701 2.126
C2 -0.168 0.366 1.081
N3 -0.296 1.617 1.333
O4 -0.547 1.844 2.689
C5 0.072 0.026 -0.337
C6 -0.184 -1.252 -0.825
C7 0.034 -1.520 -2.174
N8 0.489 -0.622 -3.046
C9 0.738 0.602 -2.567
C10 0.548 0.973 -1.245
H11 -1.327 -0.928 2.327
H12 0.161 -0.352 3.056
H13 0.221 -1.611 1.810
H14 -0.614 2.800 2.724
H15 -0.562 -2.036 -0.185
H16 -0.168 -2.508 -2.568
H17 1.113 1.322 -3.282
H18 0.768 1.978 -0.918